Calculated reaction thermochemistry (isolated molecules, 298.15 K, ±3 kJ/mol)

reaction	type	ΔH (kJ/mol)	ΔG (kJ/mol)
O=C(O)C1CCS1 + formic acid (O=CO) = O=COC(=O)C1CCS1 + water (O)	reverse of the hydrolysis of the C(=O)-O bond	33.6	36.7
CC1CCCC1(Cl)NO + hydrogen chloride (Cl) = CC1CCCC1NO + chlorine (ClCl)	reverse of the chlorination of a saturated carbon	147.6	142.9
acetylene (C#C) + Cc1ncn[nH]1 = C#Cc1ncn[nH]1 + methane (C)	reverse of the exchange of groups with methane	-12.7	-9.8
NC(=O)CC=CCC=O = NC(=O)CC=C=CC=O + hydrogen ([H][H])	reverse of the hydrogenation of the C=C bond	164.0	123.8
OC(Cl)C1CCN(S)CC1 + hydrogen chloride (Cl) = OCC1CCN(S)CC1 + chlorine (ClCl)	reverse of the chlorination of a saturated carbon	145.0	141.6
CC(C)C(=O)C(Cl)CCO = CC(C)C(=O)C=CCO + hydrogen chloride (Cl)	reverse of the addition of hydrogen chloride to the C=C bond	55.1	9.4
CC(O)C=CC[SiH3] = CC(=O)C=CC[SiH3] + hydrogen ([H][H])	reverse of the hydrogenation of the C=O bond	49.4	12.6
Cc1cc(F)no1 + formamide (NC=O) = NC(=O)c1cc(F)no1 + methane (C)	reverse of the exchange of groups with methane	-18.9	-8.3
ethane (CC) + O=C(O)CBr = CC(Br)C(=O)O + methane (C)	reverse of the exchange of groups with methane	-26.9	-22.3
O=C(O)CCO + O=C(O)O = O=C(O)CCOC(=O)O + water (O)	reverse of the hydrolysis of the C(=O)-O bond	-6.3	-4.0
C#CC1CCC(=NO)CC1 + water (O) = C#CC1CCC(=O)CC1 + hydroxylamine (NO)	reverse of the oxime formation	46.6	39.7
Clc1c[nH]c(C2CC2)n1 + hydrogen chloride (Cl) = c1c[nH]c(C2CC2)n1 + chlorine (ClCl)	reverse of the chlorination of the aromatic ring	117.7	115.9